Electron affinities of radicals (calculated, isolated molecules, 298.15 K, from a machine-learned potential, ±0.02 eV)

radical: anion | electron affinity (eV)
COc1ccc([CH]C(=O)O)cc1: COc1ccc([CH-]C(=O)O)cc1 | 1.898
COc1ccc([CH]C(C)=O)cc1: COc1ccc([CH-]C(C)=O)cc1 | 1.908
[CH2]C(=O)Cc1ccc(OC)cc1: [CH2-]C(=O)Cc1ccc(OC)cc1 | 1.999
[CH2]S(=O)(=O)c1ccc(P(=O)(OC)OC)cc1: [CH2-]S(=O)(=O)c1ccc(P(=O)(OC)OC)cc1 | 2.659
COc1ccc(C([NH])=O)cc1: COc1ccc(C([NH-])=O)cc1 | 2.962
COc1ccc(CC([O])=O)cc1: COc1ccc(CC(=O)[O-])cc1 | 3.497